**Deprotonation enthalpies, computed (gas phase, 298.15 K, ±2 kJ/mol)**

**CC(=O)OCOC(=O)C(N)N**

| ion formed | atom | deprotonation enthalpy (kJ/mol) |
| --- | --- | --- |
| [CH2-]C(=O)OCOC(=O)C(N)N | C | 1507 |
| CC(=O)OCOC(=O)[C-](N)N | C | 1524 |
| CC(=O)OCOC(=O)C([NH-])N | N | 1582 |

**CC(CCS)P(=O)(O)O**

| ion formed | atom | deprotonation enthalpy (kJ/mol) |
| --- | --- | --- |
| CC(CCS)P(=O)([O-])O | O | 1358 |
| CC(CC[S-])P(=O)(O)O | S | 1377 |

**C#Cc1cccc(NCF)c1**

| ion formed | atom | deprotonation enthalpy (kJ/mol) |
| --- | --- | --- |
| C#Cc1cccc([N-]CF)c1 | N | 1478 |
| [C-]#Cc1cccc(NCF)c1 | C | 1548 |

**COc1ccc(C(N)C(=O)NCN(C)C)cc1**

| ion formed | atom | deprotonation enthalpy (kJ/mol) |
| --- | --- | --- |
| COc1ccc(C(N)C(=O)[N-]CN(C)C)cc1 | N | 1480 |
| COc1ccc([C-](N)C(=O)NCN(C)C)cc1 | C | 1506 |
| COc1ccc(C([NH-])C(=O)NCN(C)C)cc1 | N | 1560 |

**OC(c1ccccc1)C1CCCc2ccccc21**

| ion formed | atom | deprotonation enthalpy (kJ/mol) |
| --- | --- | --- |
| [O-]C(c1ccccc1)C1CCCc2ccccc21 | O | 1515 |

**CC(=O)CCNC(=O)C(N)c1ccc(F)cc1**

| ion formed | atom | deprotonation enthalpy (kJ/mol) |
| --- | --- | --- |
| CC(=O)CC[N-]C(=O)C(N)c1ccc(F)cc1 | N | 1448 |
| CC(=O)[CH-]CNC(=O)C(N)c1ccc(F)cc1 | C | 1454 |
| [CH2-]C(=O)CCNC(=O)C(N)c1ccc(F)cc1 | C | 1457 |
| CC(=O)CCNC(=O)[C-](N)c1ccc(F)cc1 | C | 1488 |
| CC(=O)CCNC(=O)C([NH-])c1ccc(F)cc1 | N | 1531 |

**C=CC1CCC(C(F)F)C1=O**

| ion formed | atom | deprotonation enthalpy (kJ/mol) |
| --- | --- | --- |
| C=C[C-]1CCC(C(F)F)C1=O | C | 1428 |
| C=CC1CC[C-](C(F)F)C1=O | C | 1452 |